**Heats of reaction (computed, isolated molecules, 298.15 K, from a machine-learned potential, ±3 kJ/mol)**

| reaction | type | heat of reaction (kJ/mol) |
| --- | --- | --- |
| NCC1CCCC1N + chlorine, ClCl → NCC1CC(Cl)CC1N + hydrogen chloride, Cl | chlorination of a saturated carbon | -133 |